Relaxed molecules, calculated positions (Å). Atoms in the order of the SMILES, hydrogens last

atom	x (Å)	y (Å)	z (Å)
N1	1.502	-2.214	1.424
C2	0.212	-2.429	1.086
O3	-0.224	-3.495	0.699
C4	-0.716	-1.234	1.284
C5	-0.142	0.089	0.828
O6	0.927	0.516	1.250
N7	-0.894	0.770	-0.063
C8	-0.468	2.048	-0.617
Si9	0.155	1.862	-2.387
H10	2.158	-2.954	1.251
H11	1.814	-1.270	1.588
H12	-0.910	-1.144	2.354
H13	-1.650	-1.478	0.786
H14	-1.728	0.337	-0.413
H15	0.338	2.411	0.020
H16	-1.287	2.764	-0.554
H17	1.306	0.944	-2.402
H18	0.538	3.181	-2.924
H19	-0.931	1.292	-3.211

Bonds of each atom but hydrogen, with their lengths:
N1: C2 1.351, H10 1.004, H11 1.008
C2: N1 1.351, O3 1.215, C4 1.526
O3: C2 1.215
C4: C2 1.526, C5 1.513, H12 1.091, H13 1.086
C5: C4 1.513, O6 1.226, N7 1.350
O6: C5 1.226
N7: C5 1.350, C8 1.457, H14 1.003
C8: N7 1.457, Si9 1.886, H15 1.090, H16 1.090
Si9: C8 1.886, H17 1.472, H18 1.475, H19 1.478

Double bonds: C2=O3, C5=O6

SMILES: NC(=O)CC(=O)NC[SiH3]

---

atom	x (Å)	y (Å)	z (Å)
C1	-3.637	1.857	-0.809
C2	-2.645	1.421	-0.037
C3	-2.313	-0.029	0.152
O4	-2.883	-0.865	-0.814
O5	-0.911	-0.114	0.166
C6	-0.447	-1.381	0.587
C7	1.038	-1.408	0.616
C8	1.835	-0.406	0.245
C9	3.314	-0.555	0.307
C10	4.116	0.613	-0.202
O11	3.846	-1.560	0.737
H12	-3.840	2.913	-0.909
H13	-4.273	1.169	-1.347
H14	-2.022	2.111	0.517
H15	-2.708	-0.400	1.104
H16	-2.633	-0.516	-1.675
H17	-0.816	-2.166	-0.080
H18	-0.836	-1.604	1.590
H19	1.495	-2.329	0.961
H20	1.422	0.528	-0.112
H21	3.852	1.514	0.353
H22	3.869	0.798	-1.248
H23	5.177	0.410	-0.100

Bonds of each atom but hydrogen, with their lengths:
C1: C2 1.330, H12 1.080, H13 1.080
C2: C1 1.330, C3 1.499, H14 1.082
C3: C2 1.499, O4 1.399, O5 1.405, H15 1.095
O4: C3 1.399, H16 0.962
O5: C3 1.405, C6 1.413
C6: O5 1.413, C7 1.486, H17 1.094, H18 1.099
C7: C6 1.486, C8 1.333, H19 1.084
C8: C7 1.333, C9 1.488, H20 1.082
C9: C8 1.488, C10 1.505, O11 1.216
C10: C9 1.505, H21 1.091, H22 1.091, H23 1.085
O11: C9 1.216

Double bonds: C1=C2, C7=C8, C9=O11

SMILES: C=C[C@@H](O)OC/C=C/C(C)=O

---

atom	x (Å)	y (Å)	z (Å)
C1	-1.772	0.795	1.440
S2	-2.047	-0.167	-0.012
O3	-1.477	-1.479	0.201
O4	-3.426	-0.051	-0.387
C5	-1.069	0.628	-1.330
N6	-1.467	1.962	-1.629
C7	0.387	0.590	-0.889
O8	0.848	1.510	-0.228
N9	1.068	-0.519	-1.214
C10	2.352	-0.806	-0.582
B11	2.229	-1.230	0.945
O12	1.067	-1.577	1.551
O13	3.386	-1.256	1.658
H14	-2.111	1.810	1.263
H15	-0.717	0.770	1.698
H16	-2.378	0.320	2.208
H17	-1.259	-0.048	-2.169
H18	-2.471	2.068	-1.648
H19	-1.039	2.609	-0.978
H20	0.558	-1.272	-1.642
H21	2.981	0.080	-0.664
H22	2.842	-1.591	-1.156
H23	0.273	-1.594	1.000
H24	3.241	-1.549	2.561

Bonds of each atom but hydrogen, with their lengths:
C1: S2 1.763, H14 1.085, H15 1.086, H16 1.088
S2: C1 1.763, O3 1.446, O4 1.434, C5 1.824
O3: S2 1.446
O4: S2 1.434
C5: S2 1.824, N6 1.424, C7 1.522, H17 1.094
N6: C5 1.424, H18 1.010, H19 1.013
C7: C5 1.522, O8 1.223, N9 1.341
O8: C7 1.223
N9: C7 1.341, C10 1.460, H20 1.005
C10: N9 1.460, B11 1.590, H21 1.090, H22 1.089
B11: C10 1.590, O12 1.356, O13 1.359
O12: B11 1.356, H23 0.967
O13: B11 1.359, H24 0.960

Double bonds: S2=O3, S2=O4, C7=O8

SMILES: CS(=O)(=O)[C@@H](N)C(=O)NCB(O)O